Computed electron affinities of radicals (gas phase, 298.15 K, ±0.6 kcal/mol)

{"radical": "O=C([N]C[N+](=O)[O-])c1cccc([N+](=O)[O-])c1", "anion": "O=C([N-]C[N+](=O)[O-])c1cccc([N+](=O)[O-])c1", "electron_affinity_kcal_per_mol": 94.0}
{"radical": "O=C([N]Cc1ccccc1)c1cccc(Br)c1", "anion": "O=C([N-]Cc1ccccc1)c1cccc(Br)c1", "electron_affinity_kcal_per_mol": 75.7}
{"radical": "O=C([N]Cc1ccccc1)c1cccc(F)c1", "anion": "O=C([N-]Cc1ccccc1)c1cccc(F)c1", "electron_affinity_kcal_per_mol": 74.6}